Bond strengths (calculated, gas phase, 298.15 K, machine-learned potential, ±0.6 kcal/mol)

**O=CCC(Cc1ccccc1)Cc1ccco1**

| bond | radicals formed | bond dissociation enthalpy (kcal/mol) |
| --- | --- | --- |
| C-C | O=CC[CH]Cc1ccccc1 + [CH2]c1ccco1 | 74.4 |
| C-C | O=CC[CH]Cc1ccco1 + benzyl radical, [CH2]c1ccccc1 | 77.5 |
| C-C | [CH2]C=O + [CH](Cc1ccccc1)Cc1ccco1 | 83.1 |
| C-C | formyl radical, [CH]=O + [CH2]C(Cc1ccccc1)Cc1ccco1 | 84.5 |
| C-H | O=CCC([CH]c1ccco1)Cc1ccccc1 + hydrogen atom, [H] | 86.7 |
| C-H | O=[C]CC(Cc1ccccc1)Cc1ccco1 + hydrogen atom, [H] | 89.0 |
| C-H | O=CCC([CH]c1ccccc1)Cc1ccco1 + hydrogen atom, [H] | 89.1 |
| C-H | O=C[CH]C(Cc1ccccc1)Cc1ccco1 + hydrogen atom, [H] | 91.9 |
| C-H | O=CC[C](Cc1ccccc1)Cc1ccco1 + hydrogen atom, [H] | 97.0 |
| C-C | [CH2]C(CC=O)Cc1ccco1 + phenyl radical, [c]1ccccc1 | 104.3 |
| C-H | O=CCC(Cc1[c]cccc1)Cc1ccco1 + hydrogen atom, [H] | 112.4 |
| C-H | O=CCC(Cc1c[c]ccc1)Cc1ccco1 + hydrogen atom, [H] | 112.4 |
| C-H | O=CCC(Cc1cc[c]cc1)Cc1ccco1 + hydrogen atom, [H] | 112.9 |
| C-C | [CH2]C(CC=O)Cc1ccccc1 + [c]1ccco1 | 113.7 |
| C-H | O=CCC(Cc1ccccc1)Cc1cc[c]o1 + hydrogen atom, [H] | 119.6 |
| C-H | O=CCC(Cc1ccccc1)Cc1c[c]co1 + hydrogen atom, [H] | 119.7 |
| C-H | O=CCC(Cc1ccccc1)Cc1[c]cco1 + hydrogen atom, [H] | 120.1 |

**O=CCC(Cl)CC(F)F**

| bond | radicals formed | bond dissociation enthalpy (kcal/mol) |
| --- | --- | --- |
| C-C | [CH2]C=O + FC(F)C[CH]Cl | 80.6 |
| C-C | formyl radical, [CH]=O + [CH2]C(Cl)CC(F)F | 82.2 |
| C-Cl | O=CC[CH]CC(F)F + chlorine atom, [Cl] | 83.6 |
| C-H | O=[C]CC(Cl)CC(F)F + hydrogen atom, [H] | 89.7 |
| C-C | O=CC[CH]Cl + [CH2]C(F)F | 90.1 |
| C-H | O=C[CH]C(Cl)CC(F)F + hydrogen atom, [H] | 93.1 |
| C-C | [CH2]C(Cl)CC=O + F[CH]F | 95.1 |
| C-H | O=CC[C](Cl)CC(F)F + hydrogen atom, [H] | 96.6 |
| C-H | O=CCC(Cl)C[C](F)F + hydrogen atom, [H] | 102.0 |
| C-H | O=CCC(Cl)[CH]C(F)F + hydrogen atom, [H] | 102.2 |
| C-F | O=CCC(Cl)C[CH]F + fluorine atom, [F] | 120.7 |